**Bird cut from silver, Ag36, calculated**

Root-mean-square spreads of the atoms along three axes (Å): as cut 4.1 × 3.6 × 1.8, relaxed 2.7 × 2.4 × 2.0

Energy released: 15.5 eV, error not measured